**Bond strengths, calculated (isolated molecules, 298.15 K, some bonds left out, ±2 kJ/mol)**

**CS(=O)(=O)C1CNCS1**

{"bond": "C-S", "radicals_formed": "[CH3] + O=[S](=O)C1CNCS1", "bond_dissociation_enthalpy_kj_per_mol": 290.7}
{"bond": "C-S", "radicals_formed": "C[S](=O)=O + [CH]1CNCS1", "bond_dissociation_enthalpy_kj_per_mol": 266.8}
{"bond": "C-H", "radicals_formed": "[CH2]S(=O)(=O)C1CNCS1 + [H]", "bond_dissociation_enthalpy_kj_per_mol": 435.3}
{"bond": "C-H", "radicals_formed": "CS(=O)(=O)[C]1CNCS1 + [H]", "bond_dissociation_enthalpy_kj_per_mol": 379.7}
{"bond": "C-H", "radicals_formed": "CS(=O)(=O)C1[CH]NCS1 + [H]", "bond_dissociation_enthalpy_kj_per_mol": 391.4}
{"bond": "N-H", "radicals_formed": "CS(=O)(=O)C1C[N]CS1 + [H]", "bond_dissociation_enthalpy_kj_per_mol": 393.8}
{"bond": "C-H", "radicals_formed": "CS(=O)(=O)C1CN[CH]S1 + [H]", "bond_dissociation_enthalpy_kj_per_mol": 385.5}

**CS(=O)(=O)C1COc2ccccc21**

{"bond": "C-S", "radicals_formed": "[CH3] + O=[S](=O)C1COc2ccccc21", "bond_dissociation_enthalpy_kj_per_mol": 304.0}
{"bond": "C-S", "radicals_formed": "C[S](=O)=O + [CH]1COc2ccccc21", "bond_dissociation_enthalpy_kj_per_mol": 246.2}
{"bond": "C-H", "radicals_formed": "CS(=O)(=O)[C]1COc2ccccc21 + [H]", "bond_dissociation_enthalpy_kj_per_mol": 365.5}
{"bond": "C-H", "radicals_formed": "CS(=O)(=O)C1[CH]Oc2ccccc21 + [H]", "bond_dissociation_enthalpy_kj_per_mol": 391.7}
{"bond": "C-H", "radicals_formed": "CS(=O)(=O)C1COc2[c]cccc21 + [H]", "bond_dissociation_enthalpy_kj_per_mol": 482.3}
{"bond": "C-H", "radicals_formed": "CS(=O)(=O)C1COc2c[c]ccc21 + [H]", "bond_dissociation_enthalpy_kj_per_mol": 472.2}
{"bond": "C-H", "radicals_formed": "CS(=O)(=O)C1COc2cc[c]cc21 + [H]", "bond_dissociation_enthalpy_kj_per_mol": 476.6}
{"bond": "C-H", "radicals_formed": "CS(=O)(=O)C1COc2ccc[c]c21 + [H]", "bond_dissociation_enthalpy_kj_per_mol": 479.1}

**CS(=O)(=O)C1NC2CCN(CCO)C21**

{"bond": "C-S", "radicals_formed": "[CH3] + O=[S](=O)C1NC2CCN(CCO)C21", "bond_dissociation_enthalpy_kj_per_mol": 292.7}
{"bond": "C-S", "radicals_formed": "C[S](=O)=O + OCCN1CCC2N[CH]C21", "bond_dissociation_enthalpy_kj_per_mol": 293.7}
{"bond": "C-N", "radicals_formed": "CS(=O)(=O)C1NC2CC[N]C21 + [CH2]CO", "bond_dissociation_enthalpy_kj_per_mol": 346.2}
{"bond": "C-C", "radicals_formed": "[CH2]N1CCC2NC(S(C)(=O)=O)C21 + [CH2]O", "bond_dissociation_enthalpy_kj_per_mol": 340.2}
{"bond": "C-O", "radicals_formed": "[CH2]CN1CCC2NC(S(C)(=O)=O)C21 + [OH]", "bond_dissociation_enthalpy_kj_per_mol": 405.5}
{"bond": "C-H", "radicals_formed": "[CH2]S(=O)(=O)C1NC2CCN(CCO)C21 + [H]", "bond_dissociation_enthalpy_kj_per_mol": 441.5}
{"bond": "C-H", "radicals_formed": "CS(=O)(=O)[C]1NC2CCN(CCO)C12 + [H]", "bond_dissociation_enthalpy_kj_per_mol": 387.3}
{"bond": "N-H", "radicals_formed": "CS(=O)(=O)C1[N]C2CCN(CCO)C21 + [H]", "bond_dissociation_enthalpy_kj_per_mol": 402.6}
{"bond": "C-H", "radicals_formed": "CS(=O)(=O)C1N[C]2CCN(CCO)C21 + [H]", "bond_dissociation_enthalpy_kj_per_mol": 416.8}
{"bond": "C-H", "radicals_formed": "CS(=O)(=O)C1NC2[CH]CN(CCO)C21 + [H]", "bond_dissociation_enthalpy_kj_per_mol": 419.6}
{"bond": "C-H", "radicals_formed": "CS(=O)(=O)C1NC2C[CH]N(CCO)C21 + [H]", "bond_dissociation_enthalpy_kj_per_mol": 385.2}
{"bond": "C-H", "radicals_formed": "CS(=O)(=O)C1NC2CCN([CH]CO)C21 + [H]", "bond_dissociation_enthalpy_kj_per_mol": 392.9}
{"bond": "C-H", "radicals_formed": "CS(=O)(=O)C1NC2CCN(C[CH]O)C21 + [H]", "bond_dissociation_enthalpy_kj_per_mol": 405.5}
{"bond": "O-H", "radicals_formed": "CS(=O)(=O)C1NC2CCN(CC[O])C21 + [H]", "bond_dissociation_enthalpy_kj_per_mol": 446.8}
{"bond": "C-H", "radicals_formed": "CS(=O)(=O)C1NC2CCN(CCO)[C]21 + [H]", "bond_dissociation_enthalpy_kj_per_mol": 408.3}

**CS(=O)(=O)C1NCCS1**

{"bond": "C-S", "radicals_formed": "C[S](=O)=O + [CH]1NCCS1", "bond_dissociation_enthalpy_kj_per_mol": 262.1}
{"bond": "C-H", "radicals_formed": "[CH2]S(=O)(=O)C1NCCS1 + [H]", "bond_dissociation_enthalpy_kj_per_mol": 437.0}
{"bond": "C-H", "radicals_formed": "CS(=O)(=O)[C]1NCCS1 + [H]", "bond_dissociation_enthalpy_kj_per_mol": 360.9}
{"bond": "N-H", "radicals_formed": "CS(=O)(=O)C1[N]CCS1 + [H]", "bond_dissociation_enthalpy_kj_per_mol": 397.4}
{"bond": "C-H", "radicals_formed": "CS(=O)(=O)C1N[CH]CS1 + [H]", "bond_dissociation_enthalpy_kj_per_mol": 390.0}
{"bond": "C-H", "radicals_formed": "CS(=O)(=O)C1NC[CH]S1 + [H]", "bond_dissociation_enthalpy_kj_per_mol": 388.4}

**CS(=O)(=O)C1OCOC2CCCCC21**

{"bond": "C-S", "radicals_formed": "[CH3] + O=[S](=O)C1OCOC2CCCCC21", "bond_dissociation_enthalpy_kj_per_mol": 302.2}
{"bond": "C-S", "radicals_formed": "C[S](=O)=O + [CH]1OCOC2CCCCC12", "bond_dissociation_enthalpy_kj_per_mol": 281.1}
{"bond": "C-H", "radicals_formed": "[CH2]S(=O)(=O)C1OCOC2CCCCC21 + [H]", "bond_dissociation_enthalpy_kj_per_mol": 435.7}
{"bond": "C-H", "radicals_formed": "CS(=O)(=O)[C]1OCOC2CCCCC12 + [H]", "bond_dissociation_enthalpy_kj_per_mol": 394.4}
{"bond": "C-H", "radicals_formed": "CS(=O)(=O)C1O[CH]OC2CCCCC21 + [H]", "bond_dissociation_enthalpy_kj_per_mol": 403.6}
{"bond": "C-H", "radicals_formed": "CS(=O)(=O)C1OCO[C]2CCCCC21 + [H]", "bond_dissociation_enthalpy_kj_per_mol": 401.5}
{"bond": "C-H", "radicals_formed": "CS(=O)(=O)C1OCOC2[CH]CCCC21 + [H]", "bond_dissociation_enthalpy_kj_per_mol": 421.2}
{"bond": "C-H", "radicals_formed": "CS(=O)(=O)C1OCOC2C[CH]CCC21 + [H]", "bond_dissociation_enthalpy_kj_per_mol": 414.6}
{"bond": "C-H", "radicals_formed": "CS(=O)(=O)C1OCOC2CC[CH]CC21 + [H]", "bond_dissociation_enthalpy_kj_per_mol": 413.4}
{"bond": "C-H", "radicals_formed": "CS(=O)(=O)C1OCOC2CCC[CH]C21 + [H]", "bond_dissociation_enthalpy_kj_per_mol": 416.7}
{"bond": "C-H", "radicals_formed": "CS(=O)(=O)C1OCOC2CCCC[C]21 + [H]", "bond_dissociation_enthalpy_kj_per_mol": 400.6}

**CS(=O)(=O)CC(O)(CO)Cc1nnco1**

{"bond": "C-S", "radicals_formed": "[CH3] + O=[S](=O)CC(O)(CO)Cc1nnco1", "bond_dissociation_enthalpy_kj_per_mol": 304.2}
{"bond": "C-S", "radicals_formed": "C[S](=O)=O + [CH2]C(O)(CO)Cc1nnco1", "bond_dissociation_enthalpy_kj_per_mol": 305.8}
{"bond": "C-C", "radicals_formed": "[CH2]S(C)(=O)=O + OC[C](O)Cc1nnco1", "bond_dissociation_enthalpy_kj_per_mol": 376.3}
{"bond": "C-O", "radicals_formed": "CS(=O)(=O)C[C](CO)Cc1nnco1 + [OH]", "bond_dissociation_enthalpy_kj_per_mol": 402.6}
{"bond": "C-C", "radicals_formed": "CS(=O)(=O)C[C](O)Cc1nnco1 + [CH2]O", "bond_dissociation_enthalpy_kj_per_mol": 342.6}
{"bond": "C-O", "radicals_formed": "[CH2]C(O)(Cc1nnco1)CS(C)(=O)=O + [OH]", "bond_dissociation_enthalpy_kj_per_mol": 409.7}
{"bond": "C-C", "radicals_formed": "CS(=O)(=O)C[C](O)CO + [CH2]c1nnco1", "bond_dissociation_enthalpy_kj_per_mol": 312.4}
{"bond": "C-C", "radicals_formed": "[CH2]C(O)(CO)CS(C)(=O)=O + [c]1nnco1", "bond_dissociation_enthalpy_kj_per_mol": 491.9}
{"bond": "C-H", "radicals_formed": "[CH2]S(=O)(=O)CC(O)(CO)Cc1nnco1 + [H]", "bond_dissociation_enthalpy_kj_per_mol": 437.1}
{"bond": "C-H", "radicals_formed": "CS(=O)(=O)[CH]C(O)(CO)Cc1nnco1 + [H]", "bond_dissociation_enthalpy_kj_per_mol": 421.9}
{"bond": "O-H", "radicals_formed": "CS(=O)(=O)CC([O])(CO)Cc1nnco1 + [H]", "bond_dissociation_enthalpy_kj_per_mol": 460.6}
{"bond": "C-H", "radicals_formed": "CS(=O)(=O)CC(O)([CH]O)Cc1nnco1 + [H]", "bond_dissociation_enthalpy_kj_per_mol": 407.4}
{"bond": "O-H", "radicals_formed": "CS(=O)(=O)CC(O)(C[O])Cc1nnco1 + [H]", "bond_dissociation_enthalpy_kj_per_mol": 450.4}
{"bond": "C-H", "radicals_formed": "CS(=O)(=O)CC(O)([CH]c1nnco1)CO + [H]", "bond_dissociation_enthalpy_kj_per_mol": 381.9}
{"bond": "C-H", "radicals_formed": "CS(=O)(=O)CC(O)(CO)Cc1nn[c]o1 + [H]", "bond_dissociation_enthalpy_kj_per_mol": 506.6}

**CS(=O)(=O)CCC(=O)c1ccccc1**

{"bond": "C-S", "radicals_formed": "[CH3] + O=C(CC[S](=O)=O)c1ccccc1", "bond_dissociation_enthalpy_kj_per_mol": 300.8}
{"bond": "C-S", "radicals_formed": "C[S](=O)=O + [CH2]CC(=O)c1ccccc1", "bond_dissociation_enthalpy_kj_per_mol": 306.1}
{"bond": "C-C", "radicals_formed": "[CH2]S(C)(=O)=O + [CH2]C(=O)c1ccccc1", "bond_dissociation_enthalpy_kj_per_mol": 370.6}
{"bond": "C-C", "radicals_formed": "[CH2]CS(C)(=O)=O + O=[C]c1ccccc1", "bond_dissociation_enthalpy_kj_per_mol": 353.3}
{"bond": "C-C", "radicals_formed": "CS(=O)(=O)CC[C]=O + [c]1ccccc1", "bond_dissociation_enthalpy_kj_per_mol": 417.1}
{"bond": "C-H", "radicals_formed": "[CH2]S(=O)(=O)CCC(=O)c1ccccc1 + [H]", "bond_dissociation_enthalpy_kj_per_mol": 436.3}
{"bond": "C-H", "radicals_formed": "CS(=O)(=O)[CH]CC(=O)c1ccccc1 + [H]", "bond_dissociation_enthalpy_kj_per_mol": 421.7}
{"bond": "C-H", "radicals_formed": "CS(=O)(=O)C[CH]C(=O)c1ccccc1 + [H]", "bond_dissociation_enthalpy_kj_per_mol": 383.9}
{"bond": "C-H", "radicals_formed": "CS(=O)(=O)CCC(=O)c1[c]cccc1 + [H]", "bond_dissociation_enthalpy_kj_per_mol": 469.0}
{"bond": "C-H", "radicals_formed": "CS(=O)(=O)CCC(=O)c1c[c]ccc1 + [H]", "bond_dissociation_enthalpy_kj_per_mol": 472.2}
{"bond": "C-H", "radicals_formed": "CS(=O)(=O)CCC(=O)c1cc[c]cc1 + [H]", "bond_dissociation_enthalpy_kj_per_mol": 472.4}

**CS(=O)(=O)CCc1ccn[nH]1**

{"bond": "C-S", "radicals_formed": "[CH3] + O=[S](=O)CCc1ccn[nH]1", "bond_dissociation_enthalpy_kj_per_mol": 307.8}
{"bond": "C-S", "radicals_formed": "C[S](=O)=O + [CH2]Cc1ccn[nH]1", "bond_dissociation_enthalpy_kj_per_mol": 313.4}
{"bond": "C-C", "radicals_formed": "[CH2]S(C)(=O)=O + [CH2]c1ccn[nH]1", "bond_dissociation_enthalpy_kj_per_mol": 348.0}
{"bond": "C-C", "radicals_formed": "[CH2]CS(C)(=O)=O + [c]1ccn[nH]1", "bond_dissociation_enthalpy_kj_per_mol": 470.1}
{"bond": "C-H", "radicals_formed": "[CH2]S(=O)(=O)CCc1ccn[nH]1 + [H]", "bond_dissociation_enthalpy_kj_per_mol": 437.8}
{"bond": "C-H", "radicals_formed": "CS(=O)(=O)[CH]Cc1ccn[nH]1 + [H]", "bond_dissociation_enthalpy_kj_per_mol": 420.9}
{"bond": "C-H", "radicals_formed": "CS(=O)(=O)C[CH]c1ccn[nH]1 + [H]", "bond_dissociation_enthalpy_kj_per_mol": 372.0}
{"bond": "C-H", "radicals_formed": "CS(=O)(=O)CCc1[c]cn[nH]1 + [H]", "bond_dissociation_enthalpy_kj_per_mol": 503.7}
{"bond": "C-H", "radicals_formed": "CS(=O)(=O)CCc1c[c]n[nH]1 + [H]", "bond_dissociation_enthalpy_kj_per_mol": 491.0}
{"bond": "N-H", "radicals_formed": "CS(=O)(=O)CCC1=CC=N[N]1 + [H]", "bond_dissociation_enthalpy_kj_per_mol": 454.2}